Computed tautomers (isolated molecules, 298.15 K, ±1.4 to 3 kJ/mol)

| tautomer A | tautomer B | ΔH (A to B) (kJ/mol) | ΔG (A to B) (kJ/mol) | B at equilibrium (%) |
| --- | --- | --- | --- | --- |
| CN(C)C(O)=CCl | CN(C)C(=O)CCl | -81 | -86 | >99 |
| CN(C)C(O)=CN | CN(C)C(=O)CN | -92 | -100 | >99 |
| CN(C)C(O)C=N | CN(C)C(=O)CN | -82 | -91 | >99 |
| CN(C)C(O)=COc1ccccc1 | CN(C)C(=O)COc1ccccc1 | -91 | -92 | >99 |
| CN(C)C(O)=C[Si](C)(C)C | CN(C)C(=O)C[Si](C)(C)C | -92 | -96 | >99 |
| CN(C)C(O)=Cc1ccc(C#N)cc1 | CN(C)C(=O)Cc1ccc(C#N)cc1 | -80 | -85 | >99 |
| CN(C)C(O)=Cc1ccc(C(F)(F)F)cc1 | CN(C)C(=O)Cc1ccc(C(F)(F)F)cc1 | -78 | -82 | >99 |
| CN(C)C(O)=Cc1ccco1 | CN(C)C(=O)Cc1ccco1 | -63 | -67 | >99 |
| CN(C)C(O)=Cc1cccs1 | CN(C)C(=O)Cc1cccs1 | -74 | -77 | >99 |